Distorted molecules: calculated positions (Å) and forces (eV/Å, ±0.009); atoms in the order of the SMILES, hydrogens last

CC(=O)/C=C/N=[N+]=[N-]

Energy above the relaxed shape: 0.122 eV

atom x y z Fx Fy Fz
C1 -0.721 1.107 2.140 0.521 -0.432 -1.393
C2 -0.640 0.859 0.610 0.021 1.055 2.039
O3 -1.191 1.623 -0.144 -0.415 0.241 -0.768
C4 0.173 -0.256 0.185 0.826 -1.079 0.784
C5 0.348 -0.516 -1.096 0.157 -0.137 -1.742
N6 1.135 -1.594 -1.562 -0.185 0.430 0.280
N7 1.200 -1.723 -2.800 -0.198 -0.072 0.690
N8 1.337 -2.019 -3.878 0.097 0.047 -0.477
H9 0.267 1.233 2.575 0.117 0.137 -0.086
H10 -1.349 1.948 2.320 -0.298 0.649 0.122
H11 -1.145 0.245 2.596 -0.403 -0.791 0.462
H12 0.693 -0.871 0.918 -0.263 0.140 -0.012
H13 -0.116 0.132 -1.841 0.024 -0.189 0.101

C[Si](C)(C)CBBr

Energy above the relaxed shape: 1.890 eV

atom x y z Fx Fy Fz
C1 -0.314 -0.110 1.865 0.040 -0.040 0.006
Si2 -0.021 0.372 0.089 -0.211 0.207 0.112
C3 -1.643 0.471 -0.830 0.044 -0.068 0.011
C4 0.854 2.018 0.010 0.037 -0.062 -0.016
C5 1.107 -0.906 -0.755 3.365 5.544 0.665
B6 0.626 -2.167 -0.610 -6.077 -5.456 -5.176
Br7 0.597 -3.586 0.499 0.562 -1.397 1.997
H8 -0.852 -1.055 1.944 -0.011 0.014 0.001
H9 -0.901 0.657 2.373 0.005 -0.010 -0.020
H10 0.629 -0.222 2.403 0.001 0.006 0.014
H11 -2.278 1.251 -0.406 0.040 0.019 0.019
H12 -1.488 0.705 -1.884 0.002 -0.011 -0.006
H13 -2.191 -0.471 -0.776 0.047 0.008 -0.016
H14 0.251 2.797 0.479 -0.018 -0.010 -0.004
H15 1.814 1.980 0.526 -0.001 0.002 -0.005
H16 1.038 2.314 -1.023 0.007 0.012 -0.003
H17 1.318 -0.475 -1.737 -0.225 -0.424 0.072
H18 2.018 -0.937 -0.155 0.516 0.924 0.200
H19 -0.344 -2.545 -1.748 1.874 0.740 2.149